Enthalpies of isomers (calculated, gas phase, 298.15 K, ±0.9 kJ/mol)

C4H4F4O

isomer,relative enthalpy (kJ/mol)
C/C(=C\F)OC(F)(F)F,0.0
C/C(=C/F)OC(F)(F)F,4.1

C9H10BF3N2O3

isomer,relative enthalpy (kJ/mol)
OB(O)[C@H]1C[C@@H](Oc2nccc(C(F)(F)F)n2)C1,0.0
OB(O)[C@H]1C[C@H](Oc2nccc(C(F)(F)F)n2)C1,1.1

C8H6N2O

isomer,relative enthalpy (kJ/mol)
C#Cc1ncccc1/C=N/O,0.0
C#Cc1ncccc1/C=N\O,10.2